Distorted molecules: calculated positions (Å), displacements from the relaxed shape (Å), forces (eV/Å, ±0.009) and work on the way back, half of force times distance (eV); atoms in the order of the SMILES, hydrogens last

CN(/C=C\OC(F)(F)F)COC(F)(F)F

| atom | x (Å) | y (Å) | z (Å) | dx (Å) | dy (Å) | dz (Å) | Fx (eV/Å) | Fy (eV/Å) | Fz (eV/Å) | work (eV) |
| --- | --- | --- | --- | --- | --- | --- | --- | --- | --- | --- |
| C1 | -0.293 | 1.327 | 2.322 | 0.000 | 0.000 | 0.000 | -0.030 | 0.005 | 0.015 | 0.000 |
| N2 | -0.165 | 1.268 | 0.872 | 0.000 | 0.000 | 0.000 | -0.112 | -0.023 | -0.046 | 0.000 |
| C3 | -1.360 | 1.126 | 0.174 | 0.000 | 0.000 | 0.000 | 0.197 | -0.020 | 0.055 | 0.000 |
| C4 | -1.622 | 0.582 | -1.015 | 0.000 | 0.000 | 0.000 | -0.349 | 0.043 | 0.151 | 0.000 |
| O5 | -0.638 | 0.012 | -1.819 | 0.000 | 0.000 | 0.000 | 0.819 | -1.090 | -1.154 | 0.000 |
| C6 | -1.014 | -1.110 | -2.467 | 0.000 | 0.000 | 0.000 | 1.413 | -0.563 | -0.951 | 0.000 |
| F7 | 0.323 | -1.656 | -3.390 | 0.309 | -0.126 | -0.212 | -4.346 | 1.801 | 3.004 | 1.103 |
| F8 | -1.385 | -2.077 | -1.634 | 0.000 | 0.000 | 0.000 | 0.950 | 0.306 | -1.057 | 0.000 |
| F9 | -2.040 | -0.889 | -3.294 | 0.000 | 0.000 | 0.000 | 1.402 | -0.467 | 0.048 | 0.000 |
| C10 | 1.008 | 0.644 | 0.401 | 0.000 | 0.000 | 0.000 | 0.039 | -0.082 | -0.017 | 0.000 |
| O11 | 0.911 | -0.795 | 0.637 | 0.000 | 0.000 | 0.000 | -0.064 | 0.080 | 0.020 | 0.000 |
| C12 | 2.035 | -1.477 | 0.408 | 0.000 | 0.000 | 0.000 | 0.101 | -0.059 | -0.148 | 0.000 |
| F13 | 1.796 | -2.765 | 0.570 | 0.000 | 0.000 | 0.000 | -0.016 | 0.032 | 0.023 | 0.000 |
| F14 | 2.509 | -1.287 | -0.830 | 0.000 | 0.000 | 0.000 | -0.037 | -0.004 | 0.082 | 0.000 |
| F15 | 3.024 | -1.128 | 1.247 | 0.000 | 0.000 | 0.000 | -0.005 | 0.010 | 0.024 | 0.000 |
| H16 | -1.107 | 1.999 | 2.582 | 0.000 | 0.000 | 0.000 | 0.000 | 0.005 | 0.001 | 0.000 |
| H17 | 0.628 | 1.726 | 2.739 | 0.000 | 0.000 | 0.000 | 0.010 | 0.000 | 0.012 | 0.000 |
| H18 | -0.487 | 0.347 | 2.761 | 0.000 | 0.000 | 0.000 | 0.002 | -0.002 | -0.007 | 0.000 |
| H19 | -2.207 | 1.579 | 0.668 | 0.000 | 0.000 | 0.000 | -0.009 | 0.003 | -0.019 | 0.000 |
| H20 | -2.610 | 0.626 | -1.443 | 0.000 | 0.000 | 0.000 | 0.014 | 0.003 | -0.021 | 0.000 |
| H21 | 1.137 | 0.806 | -0.661 | 0.000 | 0.000 | 0.000 | 0.018 | 0.003 | -0.018 | 0.000 |
| H22 | 1.863 | 1.017 | 0.961 | 0.000 | 0.000 | 0.000 | 0.003 | 0.017 | 0.004 | 0.000 |

Sum of the work: 1.103 eV. Energy above the relaxed shape: 1.635 eV

COC/C=C/N(C)CCOC

| atom | x (Å) | y (Å) | z (Å) | dx (Å) | dy (Å) | dz (Å) | Fx (eV/Å) | Fy (eV/Å) | Fz (eV/Å) | work (eV) |
| --- | --- | --- | --- | --- | --- | --- | --- | --- | --- | --- |
| C1 | -0.637 | 0.152 | 3.155 | 0.013 | 0.030 | -0.061 | 0.035 | -2.105 | 2.929 | 0.121 |
| O2 | -1.561 | 1.153 | 3.044 | -0.004 | -0.034 | -0.008 | -0.673 | 1.029 | -0.157 | 0.016 |
| C3 | -1.153 | 2.107 | 2.081 | -0.028 | -0.012 | 0.013 | 0.695 | 0.658 | 0.422 | 0.011 |
| C4 | -1.146 | 1.571 | 0.725 | 0.001 | 0.000 | 0.045 | -0.302 | -0.776 | -2.585 | 0.058 |
| C5 | -0.020 | 1.449 | -0.027 | -0.002 | 0.023 | 0.009 | -0.050 | -0.313 | 0.030 | 0.003 |
| N6 | 0.081 | 0.994 | -1.352 | -0.014 | -0.015 | -0.009 | -0.741 | 1.264 | 1.224 | 0.010 |
| C7 | -1.112 | 0.562 | -2.010 | -0.003 | 0.008 | -0.008 | -0.757 | -0.467 | 0.313 | 0.002 |
| C8 | 1.293 | 0.394 | -1.730 | -0.053 | 0.018 | -0.021 | 1.666 | -0.805 | 2.767 | 0.080 |
| C9 | 1.532 | -1.010 | -1.115 | -0.031 | -0.007 | 0.003 | 0.928 | 1.072 | -0.860 | 0.019 |
| O10 | 0.610 | -1.890 | -1.699 | -0.017 | 0.004 | -0.018 | 0.314 | 0.081 | 0.451 | 0.007 |
| C11 | 0.738 | -3.164 | -1.136 | 0.005 | 0.017 | -0.019 | -0.083 | -0.374 | 0.939 | 0.012 |
| H12 | -0.564 | -0.485 | 2.300 | -0.010 | -0.012 | -0.005 | 0.260 | -0.164 | -0.880 | -0.002 |
| H13 | 0.360 | 0.503 | 3.493 | 0.018 | 0.010 | -0.003 | -0.318 | 0.008 | -0.398 | 0.002 |
| H14 | -1.023 | -0.540 | 3.995 | 0.012 | -0.037 | -0.021 | 0.617 | 1.035 | -1.140 | 0.003 |
| H15 | -0.116 | 2.444 | 2.320 | -0.003 | -0.025 | 0.007 | -0.527 | 0.003 | 0.016 | -0.001 |
| H16 | -1.825 | 2.963 | 2.155 | -0.018 | 0.001 | -0.017 | -0.018 | -0.128 | 0.248 | 0.002 |
| H17 | -2.100 | 1.261 | 0.236 | 0.008 | -0.024 | -0.039 | 0.686 | 0.327 | 0.726 | 0.015 |
| H18 | 0.943 | 1.710 | 0.438 | 0.012 | 0.014 | 0.019 | -0.332 | -0.087 | -0.357 | 0.006 |
| H19 | -0.870 | 0.273 | -3.029 | 0.000 | -0.008 | -0.003 | -0.040 | 0.027 | 0.013 | 0.000 |
| H20 | -1.563 | -0.324 | -1.496 | -0.010 | -0.009 | 0.013 | 0.118 | 0.617 | -0.408 | 0.006 |
| H21 | -1.827 | 1.396 | -2.023 | 0.013 | 0.033 | -0.011 | 0.029 | -0.316 | -0.027 | 0.005 |
| H22 | 1.427 | 0.342 | -2.748 | 0.033 | 0.032 | 0.048 | -0.222 | -0.231 | -2.485 | 0.067 |
| H23 | 2.125 | 1.031 | -1.401 | -0.039 | 0.011 | -0.022 | -0.093 | -0.052 | 0.218 | 0.001 |
| H24 | 1.460 | -0.948 | -0.018 | 0.021 | 0.018 | 0.010 | -0.284 | -0.197 | -0.148 | 0.005 |
| H25 | 2.587 | -1.308 | -1.358 | 0.001 | 0.034 | -0.026 | -0.667 | -0.003 | 0.155 | 0.002 |
| H26 | 1.739 | -3.590 | -1.257 | 0.011 | 0.013 | 0.028 | 0.036 | 0.096 | -0.348 | 0.004 |
| H27 | 0.004 | -3.784 | -1.636 | 0.013 | 0.026 | -0.037 | -0.028 | -0.242 | 0.194 | 0.007 |
| H28 | 0.583 | -3.148 | -0.023 | 0.042 | 0.008 | 0.017 | -0.244 | 0.043 | -0.853 | 0.012 |

Sum of the work: 0.476 eV. Energy above the relaxed shape: 0.475 eV

CO[C@@](O)(Cc1cccs1)C(N)=O

| atom | x (Å) | y (Å) | z (Å) | dx (Å) | dy (Å) | dz (Å) | Fx (eV/Å) | Fy (eV/Å) | Fz (eV/Å) | work (eV) |
| --- | --- | --- | --- | --- | --- | --- | --- | --- | --- | --- |
| C1 | -0.317 | -0.358 | 2.971 | -0.003 | 0.003 | 0.014 | -0.636 | 0.050 | -0.544 | 0.003 |
| O2 | -0.144 | 0.355 | 1.735 | -0.016 | 0.001 | -0.006 | 0.782 | 0.166 | 0.464 | 0.008 |
| C3 | -1.130 | 0.172 | 0.773 | 0.012 | 0.016 | -0.023 | -0.449 | -0.417 | 0.522 | 0.012 |
| O4 | -2.379 | 0.450 | 1.338 | 0.017 | 0.013 | 0.014 | -0.651 | -0.903 | -0.510 | 0.015 |
| C5 | -0.877 | 1.171 | -0.345 | -0.020 | 0.028 | -0.005 | 2.415 | -1.808 | -0.055 | 0.049 |
| C6 | 0.464 | 0.998 | -1.069 | 0.017 | 0.009 | -0.012 | -1.366 | 0.535 | 1.491 | 0.018 |
| C7 | 0.619 | 0.738 | -2.368 | 0.004 | 0.020 | 0.019 | 0.217 | -0.814 | -2.279 | 0.029 |
| C8 | 1.987 | 0.621 | -2.783 | 0.007 | -0.020 | -0.004 | 0.041 | 0.486 | 1.029 | 0.007 |
| C9 | 2.829 | 0.869 | -1.709 | 0.000 | 0.010 | 0.024 | 0.529 | -0.556 | -2.273 | 0.030 |
| S10 | 1.978 | 1.181 | -0.323 | 0.002 | 0.030 | -0.049 | -0.047 | 0.351 | 1.977 | 0.043 |
| C11 | -1.158 | -1.317 | 0.273 | 0.007 | -0.006 | -0.033 | 0.926 | 1.975 | 0.882 | 0.017 |
| N12 | 0.042 | -1.870 | 0.093 | 0.011 | 0.000 | 0.025 | -0.212 | -1.435 | -0.612 | 0.009 |
| O13 | -2.229 | -1.843 | 0.173 | 0.005 | 0.045 | 0.001 | -1.412 | -1.290 | -0.464 | 0.033 |
| H14 | -1.226 | -0.016 | 3.484 | -0.022 | -0.004 | 0.009 | 0.350 | 0.003 | -0.111 | 0.004 |
| H15 | -0.434 | -1.424 | 2.758 | -0.038 | 0.011 | -0.017 | 0.150 | -0.019 | 0.169 | 0.004 |
| H16 | 0.567 | -0.178 | 3.579 | -0.001 | -0.011 | 0.021 | -0.077 | 0.019 | -0.185 | 0.002 |
| H17 | -2.947 | -0.333 | 1.114 | -0.005 | 0.007 | -0.007 | 0.594 | 0.793 | 0.195 | -0.001 |
| H18 | -1.643 | 1.054 | -1.045 | 0.019 | 0.012 | 0.023 | -1.202 | -0.074 | -1.134 | 0.025 |
| H19 | -0.929 | 2.106 | 0.098 | 0.015 | -0.023 | -0.018 | -0.217 | 1.886 | 0.824 | 0.031 |
| H20 | -0.227 | 0.569 | -3.034 | -0.010 | -0.012 | 0.027 | 0.232 | 0.106 | 0.141 | 0.000 |
| H21 | 2.346 | 0.430 | -3.777 | 0.034 | -0.006 | 0.008 | -0.092 | -0.100 | -0.139 | 0.002 |
| H22 | 3.914 | 0.849 | -1.766 | 0.008 | -0.010 | -0.026 | -0.335 | 0.087 | 0.289 | 0.006 |
| H23 | 0.866 | -1.315 | 0.151 | -0.005 | 0.006 | 0.009 | 0.384 | 0.269 | 0.018 | 0.000 |
| H24 | 0.079 | -2.807 | -0.312 | 0.017 | -0.017 | 0.019 | 0.075 | 0.688 | 0.305 | 0.002 |

Sum of the work: 0.348 eV. Energy above the relaxed shape: 0.341 eV

C=CCC(=O)/C=C(/O)C(F)(F)F

| atom | x (Å) | y (Å) | z (Å) | dx (Å) | dy (Å) | dz (Å) | Fx (eV/Å) | Fy (eV/Å) | Fz (eV/Å) | work (eV) |
| --- | --- | --- | --- | --- | --- | --- | --- | --- | --- | --- |
| C1 | 2.530 | -1.407 | -1.527 | -0.006 | 0.004 | 0.009 | 1.385 | -0.660 | 0.322 | 0.004 |
| C2 | 1.346 | -0.959 | -1.900 | 0.005 | -0.019 | -0.014 | -0.857 | 0.205 | 0.580 | 0.008 |
| C3 | 0.045 | -1.490 | -1.308 | 0.005 | -0.036 | 0.036 | -0.376 | 2.445 | -2.776 | 0.095 |
| C4 | -0.698 | -0.368 | -0.616 | 0.005 | -0.006 | -0.025 | -1.895 | 1.109 | 0.147 | 0.010 |
| O5 | -1.754 | 0.156 | -1.046 | -0.021 | 0.041 | -0.027 | 2.418 | -1.390 | 0.588 | 0.062 |
| C6 | -0.060 | 0.058 | 0.643 | -0.002 | -0.009 | -0.023 | 0.136 | 0.185 | 0.541 | 0.007 |
| C7 | -0.552 | 0.952 | 1.529 | -0.018 | -0.012 | -0.010 | 0.343 | 0.347 | -0.094 | 0.005 |
| O8 | 0.164 | 1.278 | 2.621 | -0.014 | 0.027 | -0.026 | 0.983 | -0.839 | -0.244 | 0.015 |
| C9 | -1.847 | 1.745 | 1.424 | 0.004 | 0.020 | 0.019 | 0.336 | -0.812 | -1.571 | 0.022 |
| F10 | -2.000 | 2.487 | 2.493 | 0.013 | -0.017 | -0.009 | -0.107 | 1.079 | 1.062 | 0.015 |
| F11 | -2.879 | 0.937 | 1.377 | 0.022 | 0.015 | 0.020 | -0.764 | -0.427 | -0.152 | 0.013 |
| F12 | -1.867 | 2.543 | 0.352 | 0.001 | 0.007 | -0.009 | 0.028 | -0.023 | 0.428 | 0.002 |
| H13 | 3.468 | -1.016 | -1.926 | 0.022 | -0.012 | 0.026 | -0.408 | 0.048 | -0.007 | 0.005 |
| H14 | 2.678 | -2.235 | -0.813 | 0.044 | -0.008 | 0.018 | -0.392 | 0.461 | -0.369 | 0.014 |
| H15 | 1.258 | -0.114 | -2.577 | -0.016 | 0.009 | 0.019 | 0.020 | -0.176 | -0.050 | 0.001 |
| H16 | 0.245 | -2.293 | -0.701 | 0.014 | -0.002 | -0.031 | 0.312 | -1.814 | 1.589 | 0.021 |
| H17 | -0.593 | -1.764 | -2.146 | 0.021 | 0.019 | 0.003 | -0.097 | -0.353 | 0.068 | 0.004 |
| H18 | 0.905 | -0.398 | 0.909 | 0.009 | -0.020 | -0.006 | -0.532 | 0.270 | -0.156 | 0.005 |
| H19 | -0.284 | 1.862 | 3.220 | 0.017 | -0.027 | 0.038 | -0.535 | 0.342 | 0.093 | 0.007 |

Sum of the work: 0.315 eV. Energy above the relaxed shape: 0.312 eV

O=C(O)OCc1ccc(Cl)cc1

| atom | x (Å) | y (Å) | z (Å) | dx (Å) | dy (Å) | dz (Å) | Fx (eV/Å) | Fy (eV/Å) | Fz (eV/Å) | work (eV) |
| --- | --- | --- | --- | --- | --- | --- | --- | --- | --- | --- |
| O1 | 1.819 | -0.765 | -2.037 | 0.000 | 0.000 | 0.000 | 0.005 | -0.013 | 0.019 | 0.000 |
| C2 | 1.836 | -1.619 | -1.190 | 0.000 | 0.000 | 0.000 | 0.000 | 0.038 | -0.045 | 0.000 |
| O3 | 1.897 | -2.933 | -1.428 | 0.000 | 0.000 | 0.000 | 0.007 | 0.017 | -0.003 | 0.000 |
| O4 | 1.807 | -1.433 | 0.125 | 0.000 | 0.000 | 0.000 | -0.004 | 0.116 | 0.200 | 0.000 |
| C5 | 1.661 | -0.054 | 0.531 | 0.000 | 0.000 | 0.000 | 1.215 | -0.053 | 3.213 | 0.000 |
| C6 | 0.228 | 0.380 | 0.489 | 0.000 | 0.000 | 0.000 | 0.054 | -0.059 | 0.206 | 0.000 |
| C7 | -0.645 | -0.006 | 1.506 | 0.000 | 0.000 | 0.000 | -0.049 | 0.006 | -0.001 | 0.000 |
| C8 | -1.979 | 0.375 | 1.481 | 0.000 | 0.000 | 0.000 | 0.014 | -0.012 | 0.000 | 0.000 |
| C9 | -2.436 | 1.153 | 0.425 | 0.000 | 0.000 | 0.000 | 0.000 | 0.006 | -0.023 | 0.000 |
| Cl10 | -4.096 | 1.644 | 0.391 | 0.000 | 0.000 | 0.000 | 0.004 | -0.004 | -0.002 | 0.000 |
| C11 | -1.588 | 1.545 | -0.601 | 0.000 | 0.000 | 0.000 | -0.028 | 0.012 | 0.011 | 0.000 |
| C12 | -0.256 | 1.153 | -0.565 | 0.000 | 0.000 | 0.000 | 0.079 | -0.025 | 0.029 | 0.000 |
| H13 | 1.923 | -3.024 | -2.386 | 0.000 | 0.000 | 0.000 | 0.000 | -0.002 | 0.017 | 0.000 |
| H14 | 2.120 | -0.039 | 1.751 | 0.077 | 0.003 | 0.203 | -1.392 | -0.041 | -3.770 | 0.436 |
| H15 | 2.283 | 0.569 | -0.107 | 0.000 | 0.000 | 0.000 | 0.077 | -0.005 | 0.165 | 0.000 |
| H16 | -0.277 | -0.610 | 2.325 | 0.000 | 0.000 | 0.000 | 0.010 | 0.016 | -0.005 | 0.000 |
| H17 | -2.658 | 0.081 | 2.267 | 0.000 | 0.000 | 0.000 | 0.000 | 0.000 | 0.004 | 0.000 |
| H18 | -1.970 | 2.147 | -1.413 | 0.000 | 0.000 | 0.000 | 0.006 | -0.003 | 0.000 | 0.000 |
| H19 | 0.412 | 1.437 | -1.366 | 0.000 | 0.000 | 0.000 | 0.002 | 0.008 | -0.016 | 0.000 |

Sum of the work: 0.436 eV. Energy above the relaxed shape: 0.536 eV